Relaxed molecules: calculated positions (Å); atoms in the order of the SMILES, hydrogens last

C1: at (1.07, 1.59, 0.83)
S2: at (-0.19, 0.58, 1.62)
O3: at (-1.20, 1.52, 2.17)
C4: at (-0.92, -0.16, 0.07)
C5: at (-1.51, 0.97, -0.73)
O6: at (-1.03, 1.37, -1.77)
C7: at (0.10, -0.96, -0.65)
C8: at (0.37, -2.22, -0.32)
O9: at (1.29, -3.02, -0.91)
H10: at (0.61, 2.29, 0.13)
H11: at (1.55, 2.14, 1.64)
H12: at (1.79, 0.95, 0.33)
H13: at (-1.73, -0.76, 0.49)
H14: at (-2.39, 1.45, -0.30)
H15: at (0.62, -0.47, -1.47)
H16: at (-0.13, -2.74, 0.49)
H17: at (1.71, -2.54, -1.63)

Bonds of each atom but hydrogen, with their lengths:
C1: S2 1.80, H10 1.09, H11 1.09, H12 1.09
S2: C1 1.80, O3 1.49, C4 1.87
O3: S2 1.49
C4: S2 1.87, C5 1.50, C7 1.48, H13 1.09
C5: C4 1.50, O6 1.21, H14 1.09
O6: C5 1.21
C7: C4 1.48, C8 1.33, H15 1.09
C8: C7 1.33, O9 1.35, H16 1.08
O9: C8 1.35, H17 0.96

Double bonds: S2=O3, C5=O6, C7=C8

SMILES: C[S@@](=O)[C@@H](C=O)/C=C/O

C1: at (1.07, 2.26, -1.45)
C2: at (0.93, 1.58, -0.09)
C3: at (0.04, 0.34, -0.09)
C4: at (0.51, -0.73, -1.07)
N5: at (1.81, -1.27, -0.68)
C6: at (-0.08, -0.19, 1.34)
C7: at (-0.93, -1.46, 1.48)
C8: at (-2.30, -1.27, 0.89)
O9: at (-2.73, -1.81, -0.09)
O10: at (-3.03, -0.37, 1.59)
H11: at (0.08, 2.51, -1.85)
H12: at (1.57, 1.63, -2.18)
H13: at (1.64, 3.18, -1.36)
H14: at (0.53, 2.29, 0.63)
H15: at (1.93, 1.30, 0.28)
H16: at (-0.96, 0.65, -0.43)
H17: at (-0.21, -1.55, -1.08)
H18: at (0.50, -0.31, -2.08)
H19: at (2.54, -0.58, -0.83)
H20: at (2.04, -2.06, -1.26)
H21: at (-0.49, 0.59, 1.97)
H22: at (0.92, -0.42, 1.71)
H23: at (-1.04, -1.70, 2.54)
H24: at (-0.46, -2.30, 0.98)
H25: at (-3.88, -0.30, 1.13)

Bonds of each atom but hydrogen, with their lengths:
C1: C2 1.53, H11 1.10, H12 1.09, H13 1.09
C2: C1 1.53, C3 1.53, H14 1.09, H15 1.10
C3: C2 1.53, C4 1.53, C6 1.53, H16 1.10
C4: C3 1.53, N5 1.46, H17 1.09, H18 1.09
N5: C4 1.46, H19 1.02, H20 1.01
C6: C3 1.53, C7 1.53, H21 1.08, H22 1.09
C7: C6 1.53, C8 1.50, H23 1.09, H24 1.08
C8: C7 1.50, O9 1.20, O10 1.35
O9: C8 1.20
O10: C8 1.35, H25 0.97

Double bond: C8=O9

SMILES: CC[C@@H](CN)CCC(=O)O